## Calculated bond lengths and angles (gas phase, atoms numbered as in the SMILES, hydrogens last)

### CCO[C@H]1CC[C@@H](NC(=O)Nc2ccccc2)N[C@H](CC)C1

bond	length (Å)
C1-C2	1.510
C2-O3	1.413
O3-C4	1.424
C4-C5	1.544
C5-C6	1.524
C6-C7	1.520
C7-N8	1.467
N8-C9	1.374
C9=O10	1.219
C9-N11	1.377
N11-C12	1.404
C12:C13	1.398
C13:C14	1.386
C14:C15	1.391
C15:C16	1.389
C16:C17	1.392
C7-N18	1.444
N18-C19	1.462
C19-C20	1.528
C20-C21	1.524
C19-C22	1.547
C22-C4	1.519
C17:C12	1.395
C1-H23	1.088
C1-H24	1.088
C1-H25	1.089
C2-H26	1.096
C2-H27	1.097
C4-H28	1.093
C5-H29	1.091
C5-H30	1.092
C6-H31	1.094
C6-H32	1.090
C7-H33	1.089
N8-H34	1.006
N11-H35	1.005
C13-H36	1.083
C14-H37	1.081
C15-H38	1.080
C16-H39	1.081
C17-H40	1.076
N18-H41	1.013
C19-H42	1.100
C20-H43	1.092
C20-H44	1.094
C21-H45	1.089
C21-H46	1.089
C21-H47	1.090
C22-H48	1.091
C22-H49	1.090

angle	value (degrees)
C1-C2-O3	108.2
C2-O3-C4	113.0
O3-C4-C5	110.7
O3-C4-C22	106.1
C5-C4-C22	113.3
C4-C5-C6	115.5
C5-C6-C7	113.9
C6-C7-N8	107.3
C6-C7-N18	111.3
N8-C7-N18	115.3
C7-N8-C9	118.7
N8-C9-O10	122.2
N8-C9-N11	113.4
O10-C9-N11	124.3

### O=C(Nc1ccccn1)Nc1nnc[nH]1

bond	length (Å)
O1=C2	1.223
C2-N3	1.387
N3-C4	1.390
C4:C5	1.402
C5:C6	1.379
C6:C7	1.395
C7:C8	1.380
C8:N9	1.341
C2-N10	1.354
N10-C11	1.381
C11:N12	1.305
N12:N13	1.387
N13:C14	1.303
C14:N15	1.366
N9:C4	1.328
N15:C11	1.354
N3-H16	1.006
C5-H17	1.081
C6-H18	1.080
C7-H19	1.079
C8-H20	1.081
N10-H21	1.019
C14-H22	1.075
N15-H23	1.008

angle	value (degrees)
O1-C2-N3	119.2
O1-C2-N10	124.6
N3-C2-N10	116.1
C2-N3-C4	131.5
N3-C4-C5	118.3
N3-C4-N9	118.9
C5-C4-N9	122.8
C4-C5-C6	118.3
C5-C6-C7	119.4
C6-C7-C8	117.9
C7-C8-N9	123.5
C8-N9-C4	118.0
C2-N10-C11	123.2
N10-C11-N12	123.9

### FC(F)(F)[C@H]1C=C(c2cccs2)C1

bond	length (Å)
F1-C2	1.337
C2-F3	1.340
C2-F4	1.341
C2-C5	1.502
C5-C6	1.511
C6=C7	1.347
C7-C8	1.441
C8:C9	1.373
C9:C10	1.418
C10:C11	1.367
C11:S12	1.711
C7-C13	1.516
C13-C5	1.560
S12:C8	1.723
C5-H14	1.090
C6-H15	1.080
C9-H16	1.080
C10-H17	1.079
C11-H18	1.077
C13-H19	1.088
C13-H20	1.089

angle	value (degrees)
F1-C2-F3	107.2
F1-C2-F4	107.1
F1-C2-C5	112.6
F3-C2-F4	107.2
F3-C2-C5	111.2
F4-C2-C5	111.3
C2-C5-C6	116.5
C2-C5-C13	115.2
C6-C5-C13	86.4
C5-C6-C7	93.7
C6-C7-C8	136.2
C6-C7-C13	94.3
C8-C7-C13	129.5
C7-C8-C9	126.7

### COC(=O)/C=C/c1cc(Nc2cc(Cl)on2)c2ccccc2c1

bond	length (Å)
C1-O2	1.431
O2-C3	1.345
C3=O4	1.207
C3-C5	1.475
C5=C6	1.340
C6-C7	1.459
C7:C8	1.421
C8:C9	1.370
C9-N10	1.407
N10-C11	1.378
C11:C12	1.426
C12:C13	1.352
C13-Cl14	1.691
C13:O15	1.334
O15:N16	1.405
C9:C17	1.432
C17:C18	1.414
C18:C19	1.374
C19:C20	1.409
C20:C21	1.372
C21:C22	1.415
C22:C23	1.416
C23:C7	1.375
N16:C11	1.313
C22:C17	1.418
C1-H24	1.087
C1-H25	1.084
C1-H26	1.087
C5-H27	1.080
C6-H28	1.085
C8-H29	1.080
N10-H30	1.008
C12-H31	1.073
C18-H32	1.081
C19-H33	1.081
C20-H34	1.081
C21-H35	1.082
C23-H36	1.083

angle	value (degrees)
C1-O2-C3	114.3
O2-C3-O4	123.4
O2-C3-C5	110.6
O4-C3-C5	125.9
C3-C5-C6	119.7
C5-C6-C7	126.5
C6-C7-C8	121.7
C6-C7-C23	119.1
C8-C7-C23	119.2
C7-C8-C9	121.1
C8-C9-N10	122.3
C8-C9-C17	120.4
N10-C9-C17	117.3
C9-N10-C11	122.8

### COC(=O)/C=C\c1cc(Nc2cc(Cl)on2)c2ccccc2c1

bond	length (Å)
C1-O2	1.432
O2-C3	1.344
C3=O4	1.209
C3-C5	1.476
C5=C6	1.343
C6-C7	1.468
C7:C8	1.417
C8:C9	1.371
C9-N10	1.404
N10-C11	1.376
C11:C12	1.426
C12:C13	1.351
C13-Cl14	1.694
C13:O15	1.334
O15:N16	1.405
C9:C17	1.431
C17:C18	1.415
C18:C19	1.374
C19:C20	1.409
C20:C21	1.371
C21:C22	1.416
C22:C23	1.415
C23:C7	1.376
N16:C11	1.315
C22:C17	1.418
C1-H24	1.084
C1-H25	1.087
C1-H26	1.088
C5-H27	1.081
C6-H28	1.085
C8-H29	1.078
N10-H30	1.007
C12-H31	1.074
C18-H32	1.080
C19-H33	1.081
C20-H34	1.081
C21-H35	1.082
C23-H36	1.083

angle	value (degrees)
C1-O2-C3	114.4
O2-C3-O4	122.9
O2-C3-C5	110.0
O4-C3-C5	127.1
C3-C5-C6	127.1
C5-C6-C7	130.5
C6-C7-C8	122.2
C6-C7-C23	118.3
C8-C7-C23	119.4
C7-C8-C9	121.0
C8-C9-N10	122.3
C8-C9-C17	120.3
N10-C9-C17	117.3
C9-N10-C11	124.1

### CCc1ccc(C(=O)O)o1

bond	length (Å)
C1-C2	1.527
C2-C3	1.484
C3:C4	1.363
C4:C5	1.424
C5:C6	1.361
C6-C7	1.459
C7=O8	1.203
C7-O9	1.351
C6:O10	1.359
O10:C3	1.356
C1-H11	1.089
C1-H12	1.088
C1-H13	1.088
C2-H14	1.089
C2-H15	1.091
C4-H16	1.075
C5-H17	1.075
O9-H18	0.965

angle	value (degrees)
C1-C2-C3	112.6
C2-C3-C4	133.5
C2-C3-O10	116.4
C4-C3-O10	110.2
C3-C4-C5	106.4
C4-C5-C6	105.9
C5-C6-C7	132.6
C5-C6-O10	110.5
C7-C6-O10	116.9
C6-C7-O8	125.7
C6-C7-O9	111.0
O8-C7-O9	123.3
C6-O10-C3	107.0